Isomers (computed, isolated molecules, 298.15 K)

**C7H12O4 (±0.009 eV)**

isomer	enthalpy above the lowest of these (eV)
CC(=O)O[C@H]1C[C@H](CO)CO1	0.000
CC(=O)O[C@H]1C[C@@H](CO)CO1	0.032

**C3H6O3 (±0.007 eV)**

isomer	enthalpy above the lowest of these (eV)
O/C=C\OCO	0.000
O/C=C/OCO	0.191

**C18H34N2OS (±0.014 eV)**

isomer	enthalpy above the lowest of these (eV)
CC(C)O/N=C/[C@H]1C[C@H](CC[C@H]2CS2)CC[C@@]1(N)C(C)(C)C	0.000
CC(C)O/N=C/[C@H]1C[C@H](CC[C@@H]2CS2)CC[C@]1(N)C(C)(C)C	0.027
CC(C)O/N=C\[C@H]1C[C@H](CC[C@H]2CS2)CC[C@@]1(N)C(C)(C)C	0.027
CC(C)O/N=C\[C@H]1C[C@H](CC[C@H]2CS2)CC[C@]1(N)C(C)(C)C	0.142

**C13H16ClFN6 (±0.013 eV)**

isomer	enthalpy above the lowest of these (eV)
C[C@]1(C/N=C/c2ccc3n[nH]nc3c2)NCN[C@@H](F)[C@H]1Cl	0.000
C[C@]1(C/N=C/c2ccc3n[nH]nc3c2)NCN[C@@H](F)[C@@H]1Cl	0.007
C[C@]1(C/N=C\c2ccc3n[nH]nc3c2)NCN[C@H](F)[C@@H]1Cl	0.240

**C5H7NO2 (±0.016 eV)**

isomer	enthalpy above the lowest of these (eV)
CC(=O)CCN=C=O	0.000
C=CC(=O)CC(N)=O	0.067
C=CCC(=O)C(N)=O	0.220
CC(=O)/C=N/C(C)=O	0.481
C=NC(=O)CC(C)=O	0.650
N#CC/C=C/C(O)O	0.826
CCOc1cocn1	0.964
N#CC[C@H]1COCO1	0.996
C=CC(=O)C(=O)CN	1.100
CCc1cc(O)no1	1.283
Cc1conc1CO	1.619
CC(=O)NC1=C[C@H]1O	1.983

**C11H13N5O4S (±0.04 eV)**

isomer	enthalpy above the lowest of these (eV)
CC(C)(c1c[nH]nn1)c1c(C(=O)O)cnnc1S(C)(=O)=O	0.000
NS(=O)(=O)C#C[C@]1(/C=N/O)CCC[C@@H]1/C=C/c1nnon1	4.456

**C9H12O4 (±0.01 eV)**

isomer	enthalpy above the lowest of these (eV)
CC(=O)C[C@H]1C(=O)OC[C@H]1[C@@H]1CO1	0.000
CC(=O)C[C@H]1C(=O)OC[C@@H]1[C@@H]1CO1	0.017
CC(=O)C[C@H]1C(=O)OC[C@@H]1[C@H]1CO1	0.025
CC(=O)C[C@H]1C(=O)OC[C@H]1[C@H]1CO1	0.033

**C6H10OSi (±0.008 eV)**

isomer	enthalpy above the lowest of these (eV)
O=C/C=C/[C@H]1C[C@H]1[SiH3]	0.000
O=C/C=C/[C@H]1C[C@@H]1[SiH3]	0.021
O=C/C=C\[C@H]1C[C@@H]1[SiH3]	0.062
O=C/C=C\[C@H]1C[C@H]1[SiH3]	0.119